Geometry (calculated, isolated molecules, Å, at the energy minimum)

36
C10H19BrN4O2
H 0.216 -3.735 -2.445
H -0.505 -4.104 -0.866
C -0.401 3.936 0.770
C -1.123 1.238 1.850
H -1.121 -1.652 -0.762
H -3.004 2.294 1.940
H -1.346 0.714 -1.638
C 0.396 -3.763 -1.376
H 0.055 4.232 1.720
H -2.089 -0.116 0.494
N 1.539 -4.627 -1.046
C -1.938 2.521 1.982
C -0.051 2.300 -1.027
C 2.612 -3.709 -0.694
N -0.238 -1.596 -0.282
N 0.479 3.018 0.118
H -0.084 1.427 2.106
H -0.530 4.818 0.144
C -1.260 1.382 -0.774
C -1.190 0.508 0.501
C 0.015 -0.399 0.356
H -0.333 3.026 -1.793
N 1.907 -2.589 -0.075
H 3.138 -3.389 -1.598
C 0.792 -2.368 -0.853
H 3.312 -4.163 0.002
H 0.929 2.377 0.752
H 1.305 -5.147 -0.212
H -1.492 0.559 2.624
O 1.133 -0.089 0.723
H 0.766 1.707 -1.437
H 2.404 -1.757 0.211
H -1.731 2.951 2.969
O -1.741 3.498 0.982
Br 1.353 -1.274 -2.637
H -2.174 1.967 -0.725
SMILES: O=C(N[C@]1(Br)CNCN1)[C@@H]1CCNCOCC1